Computed conformers (gas phase, atoms numbered as in the SMILES, hydrogens last, ±0.4 kJ/mol):

C[C@H](C[C@H]1N[C@@H]1CO)[C@@H](N)O

conformer: shape | relative energy (kJ/mol)
- 1: C1-C2-C3-C4 -175°; C2-C3-C4-N5 84°; N5-C6-C7-O8 81°; C6-C7-O8-H23 -52°; C1-C2-C9-N10 -53°; hydrogen bond O11-H···N5 2.04 Å | 0.0
- 2: C1-C2-C3-C4 -180°; C2-C3-C4-N5 81°; N5-C6-C7-O8 68°; C6-C7-O8-H23 -53°; C1-C2-C9-N10 -54° | 3.4
- 3: C1-C2-C3-C4 -178°; C2-C3-C4-N5 -152°; N5-C6-C7-O8 -34°; C6-C7-O8-H23 41°; C1-C2-C9-N10 -56°; hydrogen bond O8-H···N5 2.17 Å | 6.2
- 4: C1-C2-C3-C4 61°; C2-C3-C4-N5 -167°; N5-C6-C7-O8 -33°; C6-C7-O8-H23 41°; C1-C2-C9-N10 -175°; hydrogen bond O8-H···N5 2.16 Å | 7.7
- 5: C1-C2-C3-C4 61°; C2-C3-C4-N5 72°; N5-C6-C7-O8 -32°; C6-C7-O8-H23 41°; C1-C2-C9-N10 -61°; hydrogen bond O8-H···N5 2.15 Å | 8.4

C[C@H](C[C@@H]1OCCC[C@H]1OC(F)(F)F)C[Si](C)(C)C

- 1: C1-C2-C3-C4 158°; C2-C3-C4-O5 59°; C8-C9-O10-C11 -105°; C9-O10-C11-F12 56°; C1-C2-C15-Si16 -94°; C3 on C4 equatorial; O10 on C9 equatorial | 0.0
- 2: C1-C2-C3-C4 71°; C2-C3-C4-O5 -70°; C8-C9-O10-C11 -132°; C9-O10-C11-F12 63°; C1-C2-C15-Si16 -63°; C3 on C4 axial; O10 on C9 axial | 13.1
- 3: C1-C2-C3-C4 -77°; C2-C3-C4-O5 38°; C8-C9-O10-C11 -101°; C9-O10-C11-F12 56°; C1-C2-C15-Si16 -63°; C3 on C4 equatorial; O10 on C9 equatorial | 13.4
- 4: C1-C2-C3-C4 171°; C2-C3-C4-O5 -53°; C8-C9-O10-C11 -146°; C9-O10-C11-F12 -56°; C1-C2-C15-Si16 -64° | 21.1
- 5: C1-C2-C3-C4 59°; C2-C3-C4-O5 -172°; C8-C9-O10-C11 -90°; C9-O10-C11-F12 -178°; C1-C2-C15-Si16 -88° | 26.3

C[C@H](C[C@@H]1OCCC[C@@H]1OC(F)(F)F)C[Si](C)(C)C

- 1: C1-C2-C3-C4 63°; C2-C3-C4-O5 -170°; C8-C9-O10-C11 104°; C9-O10-C11-F12 65°; C1-C2-C15-Si16 -79°; C3 on C4 equatorial; O10 on C9 axial | 0.0
- 2: C1-C2-C3-C4 61°; C2-C3-C4-O5 -171°; C8-C9-O10-C11 101°; C9-O10-C11-F12 64°; C1-C2-C15-Si16 52°; C3 on C4 equatorial; O10 on C9 axial | 4.6
- 3: C1-C2-C3-C4 66°; C2-C3-C4-O5 -82°; C8-C9-O10-C11 103°; C9-O10-C11-F12 -177°; C1-C2-C15-Si16 74°; C3 on C4 equatorial; O10 on C9 axial | 5.1
- 4: C1-C2-C3-C4 -65°; C2-C3-C4-O5 -79°; C8-C9-O10-C11 102°; C9-O10-C11-F12 -57°; C1-C2-C15-Si16 21°; C3 on C4 equatorial; O10 on C9 axial | 18.5
- 5: C1-C2-C3-C4 173°; C2-C3-C4-O5 -56°; C8-C9-O10-C11 106°; C9-O10-C11-F12 -177°; C1-C2-C15-Si16 -63° | 18.7

C[C@H](C/C=C\c1ccccc1)[C@H](O)Cn1ncnn1

- 1: C1-C2-C3-C4 -57°; C2-C3-C4-C5 -105°; C4-C5-C6-C7 -54°; C1-C2-C12-O13 -51°; C2-C12-O13-H34 -76°; hydrogen bond O13-H···N19 2.17 Å | 0.0
- 2: C1-C2-C3-C4 65°; C2-C3-C4-C5 -140°; C4-C5-C6-C7 -41°; C1-C2-C12-O13 -179°; C2-C12-O13-H34 -83°; hydrogen bond O13-H···N19 2.16 Å | 2.2
- 3: C1-C2-C3-C4 149°; C2-C3-C4-C5 125°; C4-C5-C6-C7 -134°; C1-C2-C12-O13 -58°; C2-C12-O13-H34 -71°; hydrogen bond O13-H···N16 2.10 Å | 2.5
- 4: C1-C2-C3-C4 62°; C2-C3-C4-C5 -128°; C4-C5-C6-C7 -45°; C1-C2-C12-O13 -56°; C2-C12-O13-H34 -73°; hydrogen bond O13-H···N19 2.20 Å | 6.4
- 5: C1-C2-C3-C4 -176°; C2-C3-C4-C5 -40°; C4-C5-C6-C7 -61°; C1-C2-C12-O13 57°; C2-C12-O13-H34 -177°; hydrogen bond O13-H···N16 2.17 Å | 6.8

C[C@H](C/C=C\c1ccccc1)[C@@H](O)Cn1ncnn1

- 1: C1-C2-C3-C4 -56°; C2-C3-C4-C5 -103°; C4-C5-C6-C7 124°; C1-C2-C12-O13 -77°; C2-C12-O13-H34 -171°; hydrogen bond O13-H···N19 2.14 Å | 0.0
- 2: C1-C2-C3-C4 155°; C2-C3-C4-C5 -101°; C4-C5-C6-C7 -142°; C1-C2-C12-O13 175°; C2-C12-O13-H34 73°; hydrogen bond O13-H···N16 2.18 Å | 0.8
- 3: C1-C2-C3-C4 180°; C2-C3-C4-C5 116°; C4-C5-C6-C7 52°; C1-C2-C12-O13 -58°; C2-C12-O13-H34 -80° | 1.4
- 4: C1-C2-C3-C4 61°; C2-C3-C4-C5 -125°; C4-C5-C6-C7 -138°; C1-C2-C12-O13 64°; C2-C12-O13-H34 177°; hydrogen bond O13-H···N16 2.11 Å | 1.6
- 5: C1-C2-C3-C4 61°; C2-C3-C4-C5 -124°; C4-C5-C6-C7 -141°; C1-C2-C12-O13 64°; C2-C12-O13-H34 180°; hydrogen bond O13-H···N19 2.11 Å | 3.2

C[C@](C/C=C/c1nnno1)(CCCO)c1cnc[nH]1

- 1: C1-C2-C3-C4 57°; C2-C3-C4-C5 -121°; C4-C5-C6-N7 -1°; C1-C2-C11-C12 -64°; C2-C11-C12-C13 -146°; hydrogen bond N19-H···O14 2.09 Å | 0.0
- 2: C1-C2-C3-C4 -60°; C2-C3-C4-C5 115°; C4-C5-C6-N7 3°; C1-C2-C11-C12 -62°; C2-C11-C12-C13 -146°; hydrogen bond N19-H···O14 2.04 Å | 1.4
- 3: C1-C2-C3-C4 -179°; C2-C3-C4-C5 -98°; C4-C5-C6-N7 -7°; C1-C2-C11-C12 -51°; C2-C11-C12-C13 -72°; hydrogen bond N19-H···O14 2.01 Å | 2.8
- 4: C1-C2-C3-C4 56°; C2-C3-C4-C5 -116°; C4-C5-C6-N7 -3°; C1-C2-C11-C12 169°; C2-C11-C12-C13 148°; hydrogen bond N19-H···O14 1.98 Å | 6.3
- 5: C1-C2-C3-C4 -61°; C2-C3-C4-C5 -119°; C4-C5-C6-N7 -3°; C1-C2-C11-C12 -74°; C2-C11-C12-C13 69°; hydrogen bond N19-H···O14 1.93 Å | 8.4